Enthalpies of isomers (computed, isolated molecules, 298.15 K)

C5H12OS (±1.4 kJ/mol):

isomer,ΔH relative to the lowest isomer listed (kJ/mol)
CC(C)(CO)CS,0
C[C@@H](CS)CCO,15
CCSCCCO,20
COC(C)(C)CS,35
CC(C)C[S@@](C)=O,56

C11H15NO3 (±3 kJ/mol):

isomer,ΔH relative to the lowest isomer listed (kJ/mol)
COc1ccc(COC(=O)CCN)cc1,0
COCc1cccc(NC(C)=O)c1OC,26
COc1ccc(COC(=N)CCO)cc1,58
CO/C(CCC(C)=O)=N/Cc1ccco1,94
CO[C@@](O)(Cc1ccc(N)cc1)[C@@H]1CO1,98

C8H14O2 (±0.8 kJ/mol):

isomer,ΔH relative to the lowest isomer listed (kJ/mol)
O[C@@H]1CCC[C@@H](C2CC2)O1,0
O[C@@H]1CCC[C@H](C2CC2)O1,3